Calculated bond strengths of NC(=O)CS (gas phase, 298.15 K, ±1.7 kJ/mol)

bond: radicals formed | bond dissociation enthalpy (kJ/mol)
- C-S: [CH2]C(N)=O + [SH] | 299.2
- C-C: N[C]=O + [CH2]S | 339.4
- C-H: NC(=O)[CH]S + [H] | 358.6
- S-H: NC(=O)C[S] + [H] | 364.0
- C-N: [NH2] + O=[C]CS | 417.1
- N-H: [NH]C(=O)CS + [H] | 474.9